## Bond lengths and angles (calculated, isolated molecules, atoms numbered as in the SMILES, hydrogens last)

### C=C(/C=C/c1ccc(F)cc1)C(F)F

| bond | length (Å) |
| --- | --- |
| C1=C2 | 1.341 |
| C2-C3 | 1.456 |
| C3=C4 | 1.343 |
| C4-C5 | 1.464 |
| C5:C6 | 1.401 |
| C6:C7 | 1.386 |
| C7:C8 | 1.385 |
| C8-F9 | 1.343 |
| C8:C10 | 1.381 |
| C10:C11 | 1.390 |
| C2-C12 | 1.499 |
| C12-F13 | 1.362 |
| C12-F14 | 1.362 |
| C11:C5 | 1.398 |

| angle | value (degrees) |
| --- | --- |
| C1-C2-C3 | 122.0 |
| C1-C2-C12 | 117.3 |
| C3-C2-C12 | 120.7 |
| C2-C3-C4 | 125.6 |
| C3-C4-C5 | 125.9 |
| C4-C5-C6 | 123.4 |
| C4-C5-C11 | 118.5 |
| C6-C5-C11 | 118.2 |
| C5-C6-C7 | 121.1 |
| C6-C7-C8 | 118.7 |
| C7-C8-F9 | 118.8 |
| C7-C8-C10 | 122.1 |
| F9-C8-C10 | 119.1 |
| C8-C10-C11 | 118.3 |

### C=C(/C=C\c1ccc(F)cc1)C(F)F

| bond | length (Å) |
| --- | --- |
| C1=C2 | 1.335 |
| C2-C3 | 1.473 |
| C3=C4 | 1.340 |
| C4-C5 | 1.474 |
| C5:C6 | 1.398 |
| C6:C7 | 1.388 |
| C7:C8 | 1.384 |
| C8-F9 | 1.343 |
| C8:C10 | 1.382 |
| C10:C11 | 1.390 |
| C2-C12 | 1.495 |
| C12-F13 | 1.361 |
| C12-F14 | 1.363 |
| C11:C5 | 1.396 |

| angle | value (degrees) |
| --- | --- |
| C1-C2-C3 | 124.6 |
| C1-C2-C12 | 118.8 |
| C3-C2-C12 | 116.6 |
| C2-C3-C4 | 126.5 |
| C3-C4-C5 | 127.2 |
| C4-C5-C6 | 121.7 |
| C4-C5-C11 | 119.6 |
| C6-C5-C11 | 118.6 |
| C5-C6-C7 | 120.9 |
| C6-C7-C8 | 118.6 |
| C7-C8-F9 | 118.8 |
| C7-C8-C10 | 122.2 |
| F9-C8-C10 | 118.9 |
| C8-C10-C11 | 118.3 |

### CO[C@H]1CS[C@@H](C(N)=O)S[C@H]1NC(=O)c1cccc(S)c1

| bond | length (Å) |
| --- | --- |
| C1-O2 | 1.420 |
| O2-C3 | 1.406 |
| C3-C4 | 1.518 |
| C4-S5 | 1.802 |
| S5-C6 | 1.810 |
| C6-C7 | 1.522 |
| C7-N8 | 1.350 |
| C7=O9 | 1.222 |
| C6-S10 | 1.807 |
| S10-C11 | 1.821 |
| C11-N12 | 1.433 |
| N12-C13 | 1.356 |
| C13=O14 | 1.224 |
| C13-C15 | 1.500 |
| C15:C16 | 1.393 |
| C16:C17 | 1.388 |
| C17:C18 | 1.390 |
| C18:C19 | 1.393 |
| C19-S20 | 1.765 |
| C19:C21 | 1.394 |
| C11-C3 | 1.539 |
| C21:C15 | 1.394 |

| angle | value (degrees) |
| --- | --- |
| C1-O2-C3 | 113.9 |
| O2-C3-C4 | 105.4 |
| O2-C3-C11 | 111.0 |
| C4-C3-C11 | 112.9 |
| C3-C4-S5 | 112.9 |
| C4-S5-C6 | 100.0 |
| S5-C6-C7 | 109.1 |
| S5-C6-S10 | 115.3 |
| C7-C6-S10 | 114.7 |
| C6-C7-N8 | 114.9 |
| C6-C7-O9 | 123.3 |
| N8-C7-O9 | 121.8 |
| C6-S10-C11 | 104.2 |
| S10-C11-N12 | 113.2 |

### CO[C@H]1CS[C@@H](C(N)=O)S[C@@H]1NC(=O)c1cccc(S)c1

| bond | length (Å) |
| --- | --- |
| C1-O2 | 1.423 |
| O2-C3 | 1.414 |
| C3-C4 | 1.526 |
| C4-S5 | 1.804 |
| S5-C6 | 1.807 |
| C6-C7 | 1.522 |
| C7-N8 | 1.355 |
| C7=O9 | 1.216 |
| C6-S10 | 1.806 |
| S10-C11 | 1.831 |
| C11-N12 | 1.436 |
| N12-C13 | 1.366 |
| C13=O14 | 1.218 |
| C13-C15 | 1.497 |
| C15:C16 | 1.393 |
| C16:C17 | 1.388 |
| C17:C18 | 1.391 |
| C18:C19 | 1.393 |
| C19-S20 | 1.763 |
| C19:C21 | 1.395 |
| C11-C3 | 1.534 |
| C21:C15 | 1.393 |

| angle | value (degrees) |
| --- | --- |
| C1-O2-C3 | 116.1 |
| O2-C3-C4 | 111.3 |
| O2-C3-C11 | 111.2 |
| C4-C3-C11 | 112.8 |
| C3-C4-S5 | 113.4 |
| C4-S5-C6 | 99.4 |
| S5-C6-C7 | 110.3 |
| S5-C6-S10 | 114.5 |
| C7-C6-S10 | 111.8 |
| C6-C7-N8 | 115.1 |
| C6-C7-O9 | 122.1 |
| N8-C7-O9 | 122.8 |
| C6-S10-C11 | 102.2 |
| S10-C11-N12 | 104.7 |

### FC(F)(F)O[C@H]1NCC[C@H]1Nc1ccoc1

| bond | length (Å) |
| --- | --- |
| F1-C2 | 1.324 |
| C2-F3 | 1.338 |
| C2-F4 | 1.347 |
| C2-O5 | 1.330 |
| O5-C6 | 1.483 |
| C6-N7 | 1.406 |
| N7-C8 | 1.471 |
| C8-C9 | 1.538 |
| C9-C10 | 1.531 |
| C10-N11 | 1.438 |
| N11-C12 | 1.398 |
| C12:C13 | 1.435 |
| C13:C14 | 1.354 |
| C14:O15 | 1.351 |
| O15:C16 | 1.370 |
| C10-C6 | 1.533 |
| C16:C12 | 1.361 |

| angle | value (degrees) |
| --- | --- |
| F1-C2-F3 | 108.1 |
| F1-C2-F4 | 107.8 |
| F1-C2-O5 | 109.1 |
| F3-C2-F4 | 106.1 |
| F3-C2-O5 | 112.9 |
| F4-C2-O5 | 112.7 |
| C2-O5-C6 | 115.4 |
| O5-C6-N7 | 113.8 |
| O5-C6-C10 | 104.4 |
| N7-C6-C10 | 102.4 |
| C6-N7-C8 | 109.4 |
| N7-C8-C9 | 104.0 |
| C8-C9-C10 | 104.8 |
| C9-C10-N11 | 113.0 |